Isomers, calculated (gas phase, 298.15 K)

**C7H12N2 (±0.8 kJ/mol)**

isomer: enthalpy above the lowest of these (kJ/mol)
- CN(C)[C@@H]1CC[C@H]1C#N: 0
- CN(C)[C@@H]1CC[C@@H]1C#N: 8

**C11H12N4S (±1.1 kJ/mol)**

- NCc1ccc(/C=N/c2c[nH]c(S)n2)cc1: 0
- NCc1ccc(/C=N\c2c[nH]c(S)n2)cc1: 36

**C4H5F3O2 (±0.8 kJ/mol)**

- C/C(O)=C/OC(F)(F)F: 0
- C/C(O)=C\OC(F)(F)F: 14

**C10H10S2 (±0.9 kJ/mol)**

- S[C@H]1C=C[C@@H](c2cccs2)C=C1: 0
- S[C@H]1C=C[C@H](c2cccs2)C=C1: 1

**C12H12 (±0.9 kJ/mol)**

- C#CC/C=C/C=C/C=C\C#CC: 0
- C#CC/C=C/C=C/C=C/C#CC: 1
- C#CC/C=C/C=C\C=C/C#CC: 6
- C#CC/C=C/C=C\C=C\C#CC: 6

**C11H15N5O2 (±3 kJ/mol)**

- CO[C@@]1(C)C[C@H](C(N)=O)[C@@H](C#N)Cc2nn[nH]c21: 0
- CC(C)(C)Oc1[nH]c(C=O)c2nnc(CN)nc12: 86

**C10H16O (±0.9 kJ/mol)**

- CC[C@@H]1CC[C@@H](C2CC2)C1=O: 0
- CC[C@@H]1CC[C@H](C2CC2)C1=O: 2

**C9H16N2OS (±1 kJ/mol)**

- CN[C@@H]1CN(C=O)[C@@]2(S)CCC[C@@H]12: 0
- CN[C@@H]1CN(C=O)[C@]2(S)CCC[C@H]12: 1
- CN[C@@H]1CN(C=O)[C@]2(S)CCC[C@@H]12: 47
- CN[C@@H]1CN(C=O)[C@@]2(S)CCC[C@H]12: 47